A relaxed molecule: calculated positions (Å); atoms in the order of the SMILES, hydrogens last

C#CCC[C@](O)(OC)c1cccs1:

atom,x (Å),y (Å),z (Å)
C1,3.768,-0.808,-1.089
C2,2.987,-0.738,-0.172
C3,2.041,-0.598,0.936
C4,1.263,0.720,0.886
C5,0.122,0.735,-0.131
O6,0.544,0.362,-1.415
O7,-0.340,2.066,-0.099
C8,-1.383,2.349,-1.021
C9,-0.976,-0.231,0.243
C10,-1.312,-1.406,-0.365
C11,-2.383,-2.076,0.290
C12,-2.833,-1.392,1.382
S13,-1.967,0.067,1.617
H14,4.459,-0.893,-1.890
H15,2.601,-0.645,1.870
H16,1.347,-1.440,0.935
H17,1.933,1.546,0.643
H18,0.832,0.927,1.864
H19,1.480,0.566,-1.508
H20,-1.066,2.143,-2.042
H21,-2.280,1.770,-0.797
H22,-1.601,3.407,-0.910
H23,-0.805,-1.763,-1.248
H24,-2.800,-3.017,-0.035
H25,-3.630,-1.659,2.054

Triple bond: C1#C2
Aromatic bonds: C9:C10, C9:S13, C10:C11, C11:C12, C12:S13